**Vibrations of CS(=O)(=O)c1coc(C2CC2)n1, C7H9NO3S, calculated (isolated molecules, harmonic)**

Frequencies (harmonic, cm-1): 26, 60, 90, 96, 172, 187, 212, 291, 316, 334, 396, 419, 448, 510, 564, 651, 688, 752, 783, 800, 813, 834, 913, 920, 963, 968, 979, 998, 1066, 1097, 1115, 1126, 1131, 1167, 1197, 1214, 1224, 1250, 1310, 1352, 1386, 1444, 1458, 1465, 1468, 1513, 1592, 1626, 3062, 3154, 3157, 3169, 3180, 3210, 3247, 3260, 3315
Zero-point energy: 4.348 eV
Entropy at 298.15 K (vibrations below 60 cm^-1 counted as 60): 445.4 J/(mol K)
Rotational constants (GHz): 1.904, 0.475, 0.429